Geometry, computed (isolated molecules, Å, at the energy minimum):

C[C@@]1(CSc2ccn[nH]2)NC[C@@H](F)[C@H]1/C=N\O, C10H15FN4OS:

32
C10H15FN4OS
C -0.95 -1.89 0.10
C -0.39 -0.50 0.36
C 1.14 -0.49 0.34
S 1.95 -1.25 -1.09
C 1.99 0.04 -2.26
C 3.08 0.68 -2.84
C 2.51 1.56 -3.78
N 1.18 1.48 -3.78
N 0.89 0.54 -2.88
N -0.95 0.45 -0.63
C -2.30 0.79 -0.15
C -2.32 0.57 1.37
F -3.26 -0.41 1.68
C -0.90 0.09 1.71
C -0.83 -0.82 2.88
N 0.09 -0.86 3.77
O 1.08 0.11 3.53
H -0.55 -2.60 0.83
H -2.03 -1.91 0.19
H -0.66 -2.22 -0.89
H 1.52 0.53 0.45
H 1.49 -1.06 1.19
H 4.11 0.52 -2.61
H 3.00 2.24 -4.44
H -0.06 0.35 -2.60
H -0.39 1.29 -0.59
H -2.55 1.81 -0.43
H -3.04 0.12 -0.59
H -2.61 1.45 1.94
H -0.30 0.98 1.92
H -1.61 -1.56 3.03
H 1.66 -0.02 4.28

Rotational constants (GHz): 0.735, 0.260, 0.221

Nc1cscc1C(=O)O, C5H5NO2S:

14
C5H5NO2S
N -0.18 -1.76 0.97
C -0.42 -0.41 0.84
C -1.16 0.36 1.70
S -1.32 1.98 1.15
C -0.42 1.67 -0.24
C 0.01 0.36 -0.30
C 0.85 -0.18 -1.36
O 1.31 -1.30 -1.38
O 1.10 0.71 -2.35
H -0.17 -2.11 1.91
H 0.58 -2.09 0.39
H -1.62 0.05 2.62
H -0.22 2.44 -0.97
H 1.66 0.25 -2.98

Rotational constants (GHz): 2.430, 1.176, 0.794